## Fish of single atoms of H, Na and O, Na5H5O5, computed

Start (Å):
O (5.31, -0.05, -0.04); H (3.53, 0.87, 0.04); Na (2.03, 1.67, -0.06); O (0.25, 2.52, -0.02); H (-1.06, 1.65, -0.03); Na (-2.65, 0.44, -0.02); O (-4.07, -0.78, 0.09); H (-5.26, -1.98, -0.11); Na (-5.29, -0.06, -0.00); O (-5.31, 1.83, 0.01); H (-3.99, 0.99, 0.06); Na (-1.16, -1.57, -0.07); O (0.34, -2.52, -0.03); H (1.94, -1.57, 0.05); Na (3.51, -0.68, -0.00)

Relaxed: Na5H5O5
Energy released: 3468 kJ/mol, ±2%

Relaxed positions (Å):
O (3.20, -0.19, 1.10); H (4.03, 0.28, 1.13); Na (1.18, 0.46, 0.65); O (-0.20, 1.03, -1.00); H (0.29, 1.50, -1.67); Na (-2.37, 1.54, -0.94); O (-3.10, -0.69, -1.21); H (-3.37, -1.11, -2.02); Na (-4.69, 0.04, 0.06); O (-4.08, 2.02, 0.29); H (-4.33, 2.81, 0.75); Na (-0.93, -1.06, -0.86); O (0.33, -1.71, 0.86); H (-0.27, -2.07, 1.51); Na (2.43, -2.11, 1.23)

Heated to 2200 K, 1.5 ps at each temperature: Na3H3O3 and Na2H2O2


## Heart of single atoms of O, O20

Start (Å):
O -0.09 1.45 0.06
O 0.67 2.55 -0.00
O 1.78 3.44 -0.02
O 3.27 3.28 0.03
O 4.19 2.50 0.01
O 4.59 1.09 0.10
O 4.27 -0.24 0.06
O 3.31 -1.36 0.02
O 2.28 -2.38 0.05
O 1.33 -3.31 -0.01
O 0.49 -4.30 0.01
O -1.28 -3.25 0.04
O -2.30 -2.25 -0.02
O -3.28 -1.34 -0.09
O -4.30 -0.22 0.03
O -4.58 1.12 -0.02
O -4.29 2.51 0.06
O -3.29 3.27 -0.18
O -1.79 3.42 0.03
O -0.57 2.73 -0.08

Relaxed: 3 O3, 5 O2 and O
Energy released: 3281 kJ/mol, ±2%

Heated to 2200 K, 1.5 ps at each temperature: 2 O3, 6 O2 and 2 O


## Spiral of single atoms of C and N, C12N16

Start (Å):
N (-1.31, -0.07, 0.04); N (-1.01, -1.20, -0.00); C (0.12, -1.92, 0.02); C (1.34, -1.59, 0.04); N (2.29, -0.84, 0.14); N (2.58, 0.51, 0.05); C (2.15, 1.68, -0.03); N (1.23, 2.77, 0.04); N (0.01, 3.13, 0.15); N (-1.16, 3.02, 0.07); C (-2.53, 2.50, 0.04); C (-3.33, 1.42, -0.02); C (-3.93, 0.27, 0.01); C (-3.79, -1.11, 0.00); C (-3.31, -2.29, 0.09); C (-2.48, -3.35, -0.00); N (-1.42, -4.06, -0.03); N (-0.18, -4.29, 0.04); C (1.18, -4.46, 0.04); N (2.30, -4.02, -0.16); C (3.43, -3.23, 0.04); N (4.26, -2.37, -0.00); N (4.97, -1.05, -0.01); C (5.03, 0.29, -0.01); N (4.99, 1.63, -0.21); N (4.51, 2.74, -0.02); N (3.90, 3.81, 0.01); N (2.85, 4.79, 0.09)

Relaxed: C11N11 and CN5
Energy released: 2277 kJ/mol, ±2%

Heated to 2200 K, 1.5 ps at each temperature: C6N2, C3N4, C2N3, 3 N2 (nitrogen) and CN